**Conformers, computed (isolated molecules, atoms numbered as in the SMILES, hydrogens last, ±0.1 kcal/mol)**

N[C@H]1CCN[C@@H]2CS[C@H]3CCCCO[C@H]3[C@@H]12:

| conformer | shape | relative energy (kcal/mol) |
| --- | --- | --- |
| 1 | H17-N1-C2-C3 69°; hydrogen bond N1-H···O14 2.19 Å | 0.00 |
| 2 | H17-N1-C2-C3 -165°; hydrogen bond N1-H···O14 2.16 Å | 1.34 |
| 3 | H17-N1-C2-C3 -165°; hydrogen bond N1-H···O14 2.28 Å | 1.36 |
| 4 | H17-N1-C2-C3 -45° | 1.53 |
| 5 | H17-N1-C2-C3 173° | 2.47 |

N[C@H]1CCN[C@H]2CSC[C@H]3[C@@H](OC(F)(F)F)C[C@@]132:

| conformer | shape | relative energy (kcal/mol) |
| --- | --- | --- |
| 1 | H19-N1-C2-C3 166°; C10-C11-O12-C13 -97°; C11-O12-C13-F14 55°; N1 on C2 axial; C7 on C6 axial; C17 on C18 axial; C10 on C18 equatorial; N5 on C6 equatorial; C11 on C10 equatorial; C17 on C18 equatorial; C2 on C18 axial | 0.00 |
| 2 | H19-N1-C2-C3 50°; C10-C11-O12-C13 -173°; C11-O12-C13-F14 62°; N1 on C2 axial; C7 on C6 axial; C17 on C18 axial; C10 on C18 equatorial; N5 on C6 equatorial; C11 on C10 equatorial; C17 on C18 equatorial; C2 on C18 axial | 0.99 |
| 3 | H19-N1-C2-C3 79°; C10-C11-O12-C13 -169°; C11-O12-C13-F14 64°; N1 on C2 axial; C7 on C6 axial; C17 on C18 axial; C10 on C18 equatorial; N5 on C6 equatorial; C11 on C10 equatorial; C17 on C18 equatorial; C2 on C18 axial | 1.16 |
| 4 | H19-N1-C2-C3 -40°; C10-C11-O12-C13 -174°; C11-O12-C13-F14 -61°; N1 on C2 axial; C7 on C6 axial; C17 on C18 axial; C10 on C18 equatorial; N5 on C6 equatorial; C11 on C10 equatorial; C17 on C18 equatorial; C2 on C18 axial | 1.77 |
| 5 | H19-N1-C2-C3 -95°; C10-C11-O12-C13 -98°; C11-O12-C13-F14 56°; N1 on C2 axial; C7 on C6 axial; C17 on C18 axial; C10 on C18 equatorial; N5 on C6 equatorial; C11 on C10 equatorial; C17 on C18 equatorial; C2 on C18 axial | 2.12 |

N[C@H]1CCN[C@H]2CSC[C@@H]3[C@H](OC(F)(F)F)C[C@]123:

| conformer | shape | relative energy (kcal/mol) |
| --- | --- | --- |
| 1 | H19-N1-C2-C3 -47°; C10-C11-O12-C13 92°; C11-O12-C13-F14 -175° | 0.00 |
| 2 | H19-N1-C2-C3 -45°; C10-C11-O12-C13 167°; C11-O12-C13-F14 57° | 0.69 |
| 3 | H19-N1-C2-C3 -170°; C10-C11-O12-C13 169°; C11-O12-C13-F14 -64° | 1.23 |
| 4 | H19-N1-C2-C3 -41°; C10-C11-O12-C13 92°; C11-O12-C13-F14 66° | 2.82 |
| 5 | H19-N1-C2-C3 -41°; C10-C11-O12-C13 170°; C11-O12-C13-F14 56° | 3.18 |

N[C@H]1CCNC[C@]1(O)NCC(=O)O:

| conformer | shape | relative energy (kcal/mol) |
| --- | --- | --- |
| 1 | H14-N1-C2-C3 51°; C6-C7-O8-H24 156°; C6-C7-N9-C10 71°; C7-N9-C10-C11 -152°; N9-C10-C11-O12 16°; N1 on C2 equatorial; O8 on C7 axial; N9 on C7 equatorial; hydrogen bond O8-H···N1 2.11 Å | 0.00 |
| 2 | H14-N1-C2-C3 42°; C6-C7-O8-H24 158°; C6-C7-N9-C10 62°; C7-N9-C10-C11 145°; N9-C10-C11-O12 165°; N1 on C2 equatorial; O8 on C7 axial; N9 on C7 equatorial; hydrogen bond O8-H···N1 2.11 Å; hydrogen bond O13-H···N9 1.93 Å | 0.42 |
| 3 | H14-N1-C2-C3 52°; C6-C7-O8-H24 158°; C6-C7-N9-C10 -48°; C7-N9-C10-C11 88°; N9-C10-C11-O12 13°; N1 on C2 equatorial; O8 on C7 axial; N9 on C7 equatorial; hydrogen bond O8-H···N1 2.11 Å | 1.06 |
| 4 | H14-N1-C2-C3 77°; C6-C7-O8-H24 90°; C6-C7-N9-C10 161°; C7-N9-C10-C11 -86°; N9-C10-C11-O12 -25°; N1 on C2 axial; O8 on C7 equatorial; N9 on C7 axial; hydrogen bond O8-H···N1 2.03 Å | 1.73 |
| 5 | H14-N1-C2-C3 -52°; C6-C7-O8-H24 -79°; C6-C7-N9-C10 -51°; C7-N9-C10-C11 98°; N9-C10-C11-O12 -163°; N1 on C2 equatorial; O8 on C7 axial; N9 on C7 equatorial; hydrogen bond O13-H···N9 1.96 Å | 2.09 |

N[C@H]1CCNC[C@@]1(O)NCC(=O)O:

| conformer | shape | relative energy (kcal/mol) |
| --- | --- | --- |
| 1 | H14-N1-C2-C3 45°; C6-C7-O8-H24 158°; C6-C7-N9-C10 -75°; C7-N9-C10-C11 -82°; N9-C10-C11-O12 4°; N1 on C2 equatorial; O8 on C7 equatorial; N9 on C7 axial; hydrogen bond O8-H···O12 1.99 Å; hydrogen bond N9-H···N1 2.22 Å | 0.00 |
| 2 | H14-N1-C2-C3 179°; C6-C7-O8-H24 -32°; C6-C7-N9-C10 -168°; C7-N9-C10-C11 -103°; N9-C10-C11-O12 -5°; N1 on C2 axial; O8 on C7 axial; N9 on C7 equatorial; hydrogen bond N1-H···O12 2.18 Å; hydrogen bond O8-H···N5 2.11 Å | 2.20 |
| 3 | H14-N1-C2-C3 158°; C6-C7-O8-H24 -31°; C6-C7-N9-C10 -67°; C7-N9-C10-C11 93°; N9-C10-C11-O12 6°; N1 on C2 axial; O8 on C7 axial; N9 on C7 equatorial; hydrogen bond O8-H···N5 2.17 Å | 4.22 |
| 4 | H14-N1-C2-C3 -67°; C6-C7-O8-H24 -34°; C6-C7-N9-C10 -72°; C7-N9-C10-C11 154°; N9-C10-C11-O12 -18°; N1 on C2 axial; O8 on C7 axial; N9 on C7 equatorial; hydrogen bond O8-H···N5 2.19 Å | 5.89 |
| 5 | H14-N1-C2-C3 166°; C6-C7-O8-H24 70°; C6-C7-N9-C10 175°; C7-N9-C10-C11 177°; N9-C10-C11-O12 -140°; N1 on C2 axial; O8 on C7 axial; N9 on C7 equatorial | 6.45 |

N[C@H]1CCNC[C@H]1/C=C/C1CCSCC1:

| conformer | shape | relative energy (kcal/mol) |
| --- | --- | --- |
| 1 | H16-N1-C2-C3 52°; C6-C7-C8-C9 -127°; C8-C9-C10-C11 -113°; N1 on C2 equatorial; C8 on C7 axial; C9 on C10 equatorial | 0.00 |
| 2 | H16-N1-C2-C3 172°; C6-C7-C8-C9 -18°; C8-C9-C10-C11 7°; N1 on C2 equatorial; C8 on C7 axial; C9 on C10 equatorial | 0.98 |
| 3 | H16-N1-C2-C3 68°; C6-C7-C8-C9 -8°; C8-C9-C10-C11 -122°; N1 on C2 equatorial; C8 on C7 axial; C9 on C10 equatorial | 1.08 |
| 4 | H16-N1-C2-C3 -175°; C6-C7-C8-C9 -112°; C8-C9-C10-C11 118°; N1 on C2 equatorial; C8 on C7 axial; C9 on C10 equatorial | 1.36 |
| 5 | H16-N1-C2-C3 -56°; C6-C7-C8-C9 -11°; C8-C9-C10-C11 7°; N1 on C2 equatorial; C8 on C7 axial; C9 on C10 equatorial | 1.69 |